# Bond lengths and angles (calculated, isolated molecules, atoms numbered as in the SMILES, hydrogens last)

## CCO[C@@H]1CC[C@H](CO)C1

bond    length (Å)
C1-C2   1.509
C2-O3   1.417
O3-C4   1.425
C4-C5   1.527
C5-C6   1.532
C6-C7   1.548
C7-C8   1.525
C8-O9   1.414
C7-C10  1.549
C10-C4  1.520

angle      value (degrees)
C1-C2-O3   107.9
C2-O3-C4   114.7
O3-C4-C5   112.1
O3-C4-C10  106.4
C5-C4-C10  102.7
C4-C5-C6   103.5
C5-C6-C7   105.6
C6-C7-C8   112.8
C6-C7-C10  105.2
C8-C7-C10  113.1
C7-C8-O9   114.3
C7-C10-C4  105.6

## CCO[C@@H]1CC[C@@H](Cc2noc(Br)c2N(C)C)C1

bond      length (Å)
C1-C2     1.510
C2-O3     1.413
O3-C4     1.422
C4-C5     1.540
C5-C6     1.539
C6-C7     1.529
C7-C8     1.524
C8-C9     1.490
C9:N10    1.308
N10:O11   1.409
O11:C12   1.334
C12-Br13  1.852
C12:C14   1.361
C14-N15   1.410
N15-C16   1.458
N15-C17   1.458
C7-C18    1.525
C18-C4    1.530
C14:C9    1.431

angle       value (degrees)
C1-C2-O3    108.1
C2-O3-C4    113.4
O3-C4-C5    107.3
O3-C4-C18   111.6
C5-C4-C18   104.7
C4-C5-C6    106.4
C5-C6-C7    104.4
C6-C7-C8    114.5
C6-C7-C18   102.0
C8-C7-C18   113.9
C7-C8-C9    112.0
C8-C9-N10   120.7
C8-C9-C14   127.2
N10-C9-C14  112.0

## CCO[C@@H]1CC[C@H](Cc2noc(Br)c2N(C)C)C1

bond      length (Å)
C1-C2     1.510
C2-O3     1.417
O3-C4     1.421
C4-C5     1.519
C5-C6     1.527
C6-C7     1.541
C7-C8     1.537
C8-C9     1.495
C9:N10    1.310
N10:O11   1.407
O11:C12   1.334
C12-Br13  1.852
C12:C14   1.361
C14-N15   1.408
N15-C16   1.459
N15-C17   1.457
C7-C18    1.549
C18-C4    1.532
C14:C9    1.432

angle       value (degrees)
C1-C2-O3    108.1
C2-O3-C4    113.7
O3-C4-C5    106.5
O3-C4-C18   112.8
C5-C4-C18   103.2
C4-C5-C6    102.8
C5-C6-C7    104.5
C6-C7-C8    114.0
C6-C7-C18   105.5
C8-C7-C18   114.6
C7-C8-C9    115.6
C8-C9-N10   119.2
C8-C9-C14   129.2
N10-C9-C14  111.6

## CCO[C@@H]1CC[C@@](F)(C#N)C1

bond    length (Å)
C1-C2   1.508
C2-O3   1.416
O3-C4   1.406
C4-C5   1.527
C5-C6   1.524
C6-C7   1.523
C7-F8   1.391
C7-C9   1.470
C9#N10  1.156
C7-C11  1.530
C11-C4  1.550

angle      value (degrees)
C1-C2-O3   108.2
C2-O3-C4   112.8
O3-C4-C5   109.2
O3-C4-C11  113.7
C5-C4-C11  105.5
C4-C5-C6   104.1
C5-C6-C7   102.0
C6-C7-F8   108.1
C6-C7-C9   113.9
C6-C7-C11  104.9
F8-C7-C9   107.3
F8-C7-C11  108.8
C9-C7-C11  113.6
C7-C9-N10  177.9